**Computed conformers of N#C[C@@H]1CCS[C@@H]2NCN[C@H]2[C@@H](CC(=O)Nc2ccccc2)C1 (gas phase, atoms numbered as in the SMILES, hydrogens last, from a machine-learned potential, ±0.4 kJ/mol)**

| conformer | shape | ΔE (kJ/mol) |
| --- | --- | --- |
| 1 | C11-C12-C13-C14 -160°; C12-C13-C14-O15 70°; C13-C14-N16-C17 174°; C14-N16-C17-C18 -166° | 0.00 |
| 2 | C11-C12-C13-C14 -162°; C12-C13-C14-O15 7°; C13-C14-N16-C17 -178°; C14-N16-C17-C18 -178° | 6.98 |
| 3 | C11-C12-C13-C14 -60°; C12-C13-C14-O15 90°; C13-C14-N16-C17 174°; C14-N16-C17-C18 3°; hydrogen bond N10-H···O15 2.26 Å | 7.81 |
| 4 | C11-C12-C13-C14 -75°; C12-C13-C14-O15 -39°; C13-C14-N16-C17 180°; C14-N16-C17-C18 176° | 11.13 |
| 5 | C11-C12-C13-C14 -98°; C12-C13-C14-O15 -147°; C13-C14-N16-C17 178°; C14-N16-C17-C18 12°; hydrogen bond N16-H···N10 2.08 Å | 16.70 |